**Interaction energies of hydrogen chloride, Cl and bromine, BrBr, Cl···Br, calculated (gas phase, molecules kept rigid in the shapes that they have in contact, zero with the same shapes far apart, from a machine-learned potential, ±0.4 kJ/mol)**

| distance (Å) | energy (kJ/mol) |
| --- | --- |
| 2.89 | -2.4 |
| 3.09 | -7.4 |
| 3.29 | -8.5 |
| 3.49 | -7.9 |
| 3.69 | -6.8 |
| 3.99 | -4.9 |
| 4.29 | -3.5 |
| 4.79 | -2.0 |
| 5.29 | -1.1 |
| 6.29 | -0.3 |
| 7.29 | -0.1 |
| 9.29 | 0.0 |